Calculated conformers of C/N=C(/COC(C)=O)c1ccc(F)cc1 (isolated molecules, atoms numbered as in the SMILES, hydrogens last, machine-learned potential, ±0.4 kJ/mol):

| conformer | shape | relative energy (kJ/mol) |
| --- | --- | --- |
| 1 | N2-C3-C4-O5 -16°; C3-C4-O5-C6 -71°; C4-O5-C6-C7 173°; N2-C3-C9-C10 114° | 0.00 |
| 2 | N2-C3-C4-O5 9°; C3-C4-O5-C6 73°; C4-O5-C6-C7 -172°; N2-C3-C9-C10 -115° | 0.09 |
| 3 | N2-C3-C4-O5 -132°; C3-C4-O5-C6 -112°; C4-O5-C6-C7 177°; N2-C3-C9-C10 -127° | 0.49 |
| 4 | N2-C3-C4-O5 -156°; C3-C4-O5-C6 65°; C4-O5-C6-C7 -176°; N2-C3-C9-C10 62° | 1.97 |